Computed reaction enthalpies from bond strengths (isolated molecules, 298.15 K, bond dissociation enthalpies in kJ/mol, ±2 kJ/mol)

O=C(CC1CC1)OCO + F → O=C(F)CC1CC1 + OCO
Broken: C-O in O=C(CC1CC1)OCO 414, F-H in F 570
Formed: C-F in O=C(F)CC1CC1 509, O-H in OCO 439
ΔH = 984 - 948 = 36 kJ/mol

CCCC=CCC(=O)O + OO → CCC(O)C=CCC(=O)O + O
Broken: C-H in CCCC=CCC(=O)O 359, O-O in OO 210
Formed: C-O in CCC(O)C=CCC(=O)O 342, H-O in O 496
ΔH = 569 - 838 = -269 kJ/mol